Reaction enthalpies from bond strengths, calculated (isolated molecules, 298.15 K, bond dissociation enthalpies in kJ/mol, ±2 kJ/mol)

O=[N+]([O-])c1ccc(S)[nH]1 + ClCl -> Cl + O=[N+]([O-])c1cc(Cl)c(S)[nH]1; broken H-C in O=[N+]([O-])c1ccc(S)[nH]1 504, Cl-Cl in ClCl 242; formed H-Cl in Cl 431, C-Cl in O=[N+]([O-])c1cc(Cl)c(S)[nH]1 421; ΔH 746 - 852 = -106 kJ/mol

OCCc1ccc(-c2ccc(Cl)cc2)[nH]1 + OO -> OCCc1ccc(O)[nH]1 + Oc1ccc(Cl)cc1; broken C-C in OCCc1ccc(-c2ccc(Cl)cc2)[nH]1 533, O-O in OO 210; formed C-O in OCCc1ccc(O)[nH]1 481, C-O in Oc1ccc(Cl)cc1 467; ΔH 743 - 948 = -205 kJ/mol